Geometry and vibrations (calculated, isolated molecules, Å, at the energy minimum)

C#CCC(=O)/C=C/CBr, C7H7BrO

Frequencies (harmonic, cm-1): 36, 60, 73, 118, 155, 194, 283, 321, 341, 410, 513, 534, 618, 652, 656, 669, 835, 849, 921, 956, 975, 1001, 1092, 1153, 1197, 1234, 1286, 1314, 1321, 1339, 1471, 1486, 1691, 1744, 2178, 3052, 3105, 3122, 3171, 3176, 3187, 3464
Zero-point energy: 311 kJ/mol
Entropy at 298.15 K (vibrations below 60 cm^-1 counted as 60): 429.0 J/(mol K)
Rotational constants (GHz): 2.042, 0.428, 0.383

16
C#CCC(=O)/C=C/CBr C7H7BrO
C -0.9831 -0.6597 0.2291
C -1.3666 0.1612 -0.9371
H 1.4543 -1.6011 2.1526
H -1.6500 -1.4884 0.4335
Br 0.2797 -0.1968 3.8081
H 0.7448 0.4083 0.7959
C 0.4237 -1.2620 2.1750
O -2.3678 -0.1009 -1.5689
H 2.8711 0.3546 -2.5270
C -0.5077 1.3642 -1.3230
H -0.4142 2.0301 -0.4626
C 0.0800 -0.4208 1.0044
H -0.2512 -2.1019 2.2963
C 0.8207 0.9781 -1.7908
C 1.9108 0.6424 -2.1782
H -1.0446 1.8929 -2.1073

C#CCC(=O)/C=C\CBr, C7H7BrO

Frequencies (harmonic, cm-1): 22, 28, 47, 110, 185, 202, 280, 318, 363, 437, 476, 567, 651, 663, 675, 702, 788, 844, 909, 951, 981, 1012, 1053, 1144, 1172, 1230, 1240, 1278, 1306, 1448, 1462, 1490, 1674, 1751, 2180, 3043, 3110, 3122, 3161, 3190, 3216, 3463
Zero-point energy: 311 kJ/mol
Entropy at 298.15 K (vibrations below 60 cm^-1 counted as 60): 427.2 J/(mol K)
Rotational constants (GHz): 3.661, 0.368, 0.351

16
C#CCC(=O)/C=C\CBr C7H7BrO
H -0.8280 3.1397 -3.0343
H -0.4328 -1.8593 1.8360
C 0.1942 -0.4476 -0.4076
H 1.4071 2.0077 0.3678
C -0.1463 0.5659 0.6177
H 0.5321 -0.0596 -1.3591
O -0.7293 0.3220 1.6533
H -0.0693 2.6328 1.1096
C -0.2620 -2.5061 0.9880
C 0.1486 -1.7770 -0.2386
C 0.3153 1.9914 0.3200
H 0.4512 -2.4029 -1.0698
C -0.1192 2.4585 -0.9925
H -1.1294 -3.1334 0.8049
Br 1.1645 -3.7463 1.4846
C -0.4966 2.8143 -2.0797

C#CCC(=O)/C=C/CC(=O)O, C8H8O3

Frequencies (harmonic, cm-1): 31, 38, 61, 76, 119, 147, 193, 269, 304, 328, 390, 442, 514, 528, 566, 632, 650, 654, 659, 667, 808, 860, 904, 958, 966, 975, 1004, 1117, 1159, 1184, 1214, 1283, 1298, 1316, 1324, 1342, 1420, 1457, 1471, 1703, 1743, 1820, 2179, 3042, 3053, 3110, 3122, 3173, 3190, 3464, 3770
Zero-point energy: 375 kJ/mol
Entropy at 298.15 K (vibrations below 60 cm^-1 counted as 60): 453.1 J/(mol K)
Rotational constants (GHz): 1.881, 0.507, 0.447

19
C#CCC(=O)/C=C/CC(=O)O C8H8O3
C 0.3981 0.2606 0.0331
C 0.7774 2.6960 0.3698
C -1.9193 -1.8579 -2.1686
H 1.3795 1.5955 -1.3134
H 1.8687 -1.0481 0.7992
H -1.9733 -1.1111 0.9507
C 0.8275 -0.8977 0.5408
C -0.0438 -2.0558 0.8202
C -1.5279 -1.9812 0.4644
H -2.0724 -1.8203 -3.2183
H 2.3095 1.2402 0.1258
O 1.6855 3.6856 0.2720
C 1.2986 1.4186 -0.2372
H -1.9919 -2.8762 0.8731
H 1.2817 4.4689 0.6667
H -0.6460 0.3987 -0.2155
O 0.4064 -3.0524 1.3454
O -0.3056 2.8453 0.8684
C -1.7530 -1.9086 -0.9766

C#CCC(=O)/C=C/CC(C)=O, C9H10O2

Frequencies (harmonic, cm-1): 29, 37, 60, 73, 109, 120, 147, 195, 265, 302, 326, 374, 426, 465, 520, 527, 619, 647, 652, 656, 782, 826, 866, 898, 957, 967, 975, 1001, 1042, 1124, 1181, 1188, 1216, 1284, 1304, 1316, 1336, 1371, 1400, 1452, 1472, 1474, 1486, 1701, 1742, 1779, 2178, 3018, 3045, 3056, 3082, 3116, 3122, 3166, 3172, 3193, 3464
Zero-point energy: 432 kJ/mol
Entropy at 298.15 K (vibrations below 60 cm^-1 counted as 60): 468.6 J/(mol K)
Rotational constants (GHz): 1.875, 0.507, 0.448

21
C#CCC(=O)/C=C/CC(C)=O C9H10O2
H 1.6841 -0.7804 -1.2928
H 1.0532 -1.5026 -3.7388
H -1.0621 2.9612 2.4983
H -1.6107 1.9405 1.1628
C 0.9782 1.0520 0.4616
C -0.2667 -1.1698 -2.1017
O -1.3613 -0.6553 -2.1174
C -0.8877 2.0229 1.9763
O 1.2562 3.0190 1.6966
C 0.2390 -2.0233 -3.2334
H 1.9972 1.1734 0.1144
H -1.2541 -0.8363 4.3370
C -1.1544 -0.0265 3.6582
H -0.8016 -0.0648 0.3943
H 0.7388 -1.9732 -0.4305
H -0.5628 -2.2136 -3.9392
C 0.2156 0.0391 0.0407
C 0.5252 2.0975 1.3984
C -1.0477 0.8991 2.8945
H 0.6417 -2.9624 -2.8550
C 0.6800 -0.9967 -0.9243

C#CCC(=O)/C=C\CC(C)=O, C9H10O2

Frequencies (harmonic, cm-1): 14, 26, 45, 80, 98, 110, 137, 222, 273, 317, 324, 401, 441, 455, 475, 587, 617, 648, 660, 688, 758, 821, 851, 900, 950, 961, 984, 1011, 1065, 1078, 1154, 1188, 1223, 1240, 1245, 1305, 1347, 1400, 1413, 1454, 1461, 1474, 1486, 1669, 1744, 1779, 2180, 3040, 3041, 3047, 3069, 3116, 3121, 3166, 3173, 3192, 3464
Zero-point energy: 432 kJ/mol
Entropy at 298.15 K (vibrations below 60 cm^-1 counted as 60): 467.4 J/(mol K)
Rotational constants (GHz): 2.801, 0.437, 0.396

21
C#CCC(=O)/C=C\CC(C)=O C9H10O2
H 3.2082 1.6744 -0.6545
C 0.3970 1.0540 -0.4610
C -0.7254 0.6966 0.1801
H -1.8808 -2.1527 3.0203
C -2.6261 -1.9780 2.2445
C 2.4737 1.2821 -2.5744
H 1.8864 1.9550 -4.6571
C -2.3351 -0.6885 1.5241
H 3.5957 0.0657 -1.2652
C 1.6348 0.2526 -0.4653
O 1.7539 -0.8001 0.1310
H -3.6196 -1.9455 2.6793
C 2.8227 0.8300 -1.2320
H 0.4151 1.9817 -1.0168
H -1.5809 1.3593 0.1351
C 2.1574 1.6410 -3.6800
H -0.6914 -1.4396 0.3775
C -0.9310 -0.5530 0.9690
H -0.2266 -0.6060 1.8039
H -2.5584 -2.8092 1.5420
O -3.1696 0.1801 1.3997

C#CCC(=O)/C=C\CC(F)(F)F, C8H7F3O

Frequencies (harmonic, cm-1): 14, 32, 62, 89, 110, 137, 184, 272, 318, 320, 362, 403, 445, 469, 536, 561, 598, 652, 655, 666, 702, 766, 832, 894, 926, 950, 983, 1007, 1061, 1128, 1153, 1191, 1240, 1264, 1290, 1300, 1307, 1394, 1443, 1460, 1465, 1674, 1749, 2180, 3040, 3083, 3122, 3127, 3171, 3197, 3462
Zero-point energy: 350 kJ/mol
Entropy at 298.15 K (vibrations below 60 cm^-1 counted as 60): 462.1 J/(mol K)
Rotational constants (GHz): 2.331, 0.357, 0.336

19
C#CCC(=O)/C=C\CC(F)(F)F C8H7F3O
C -1.5372 -0.1863 1.2320
C 2.2926 0.8871 -2.2009
C -0.5731 -0.9575 0.3827
H 3.0411 0.9046 -0.2452
O 0.2815 1.7942 0.4866
F -2.0715 -2.0459 2.5779
C 2.2224 1.3482 -0.8182
H -1.0276 0.3154 2.0530
H 1.1297 -1.1060 -0.8246
C 0.9158 0.9631 -0.1314
C 0.5075 -0.4535 -0.2279
H -2.0314 0.5960 0.6575
H 2.3517 0.1696 -4.3497
C 2.3189 0.5011 -3.3416
F -3.4464 -0.3849 2.5782
C -2.5978 -1.0772 1.8143
H 2.3187 2.4300 -0.7607
H -0.7743 -2.0141 0.2560
F -3.3208 -1.6839 0.8619